Calculated reaction enthalpies from bond strengths (isolated molecules, 298.15 K, bond dissociation enthalpies in kJ/mol, machine-learned potential, ±1.9 kJ/mol):

NCOC(=O)O + ClCl → O=C(O)OCCl + NCl; broken C-N in NCOC(=O)O 384.0, Cl-Cl in ClCl 242.0; formed C-Cl in O=C(O)OCCl 345.7, N-Cl in NCl 256.4; ΔH 626.0 - 602.1 = 23.9 kJ/mol